**Computed enthalpies of homolysis (isolated molecules, 298.15 K, ±2 kJ/mol)**

O=C1CC(S)CN1

bond	radicals formed	enthalpy of homolysis (kJ/mol)
C-S	O=C1C[CH]CN1 + [SH]	301.5
S-H	O=C1CC([S])CN1 + [H]	367.0
C-H	O=C1CC(S)[CH]N1 + [H]	383.1
C-H	O=C1C[C](S)CN1 + [H]	387.2
C-H	O=C1[CH]C(S)CN1 + [H]	400.6
N-H	O=C1CC(S)C[N]1 + [H]	453.6

O=C1CC(S)CN1C1CC1

bond	radicals formed	enthalpy of homolysis (kJ/mol)
C-S	O=C1C[CH]CN1C1CC1 + [SH]	303.8
S-H	O=C1CC([S])CN1C1CC1 + [H]	367.2
C-H	O=C1CC(S)[CH]N1C1CC1 + [H]	382.3
C-H	O=C1C[C](S)CN1C1CC1 + [H]	388.7
C-H	O=C1[CH]C(S)CN1C1CC1 + [H]	395.1
C-H	O=C1CC(S)CN1[C]1CC1 + [H]	424.7
C-N	O=C1CC(S)C[N]1 + [CH]1CC1	433.0
C-H	O=C1CC(S)CN1C1[CH]C1 + [H]	459.3

O=C1CC(S)CN1Cc1ccccc1

bond	radicals formed	enthalpy of homolysis (kJ/mol)
C-S	O=C1C[CH]CN1Cc1ccccc1 + [SH]	303.1
C-N	O=C1CC(S)C[N]1 + [CH2]c1ccccc1	352.2
C-H	O=C1CC(S)CN1[CH]c1ccccc1 + [H]	366.3
S-H	O=C1CC([S])CN1Cc1ccccc1 + [H]	367.8
C-H	O=C1CC(S)[CH]N1Cc1ccccc1 + [H]	380.9
C-H	O=C1C[C](S)CN1Cc1ccccc1 + [H]	388.5
C-H	O=C1[CH]C(S)CN1Cc1ccccc1 + [H]	395.7
C-C	[CH2]N1CC(S)CC1=O + [c]1ccccc1	404.1
C-H	O=C1CC(S)CN1Cc1c[c]ccc1 + [H]	471.6
C-H	O=C1CC(S)CN1Cc1[c]cccc1 + [H]	471.8
C-H	O=C1CC(S)CN1Cc1cc[c]cc1 + [H]	472.9